Enthalpies of isomers of C11H11ClO, computed (gas phase, 298.15 K, ±1 kJ/mol)

| isomer | ΔH relative to the lowest isomer listed (kJ/mol) |
| --- | --- |
| C=C/C=C/OCc1ccc(Cl)cc1 | 0 |
| C=C/C=C\OCc1ccc(Cl)cc1 | 3 |